# Tautomeric equilibria (calculated, gas phase, 298.15 K, ±0.3 kcal/mol)

tautomer A	tautomer B	ΔH (A to B) (kcal/mol)	ΔG (A to B) (kcal/mol)	B at equilibrium (%)
O=c1nc(Cl)o[nH]1	Oc1noc(Cl)n1	-3.9	-3.9	>99
SC1Cc2[nH]nnc21	SC1Cc2n[nH]nc21	-3.7	-3.5	>99
SC1Cc2nn[nH]c21	SC1Cc2n[nH]nc21	-3.6	-3.5	>99
SCOc1cnn[nH]1	SCOc1c[nH]nn1	-3.9	-3.6	>99
SCOc1cn[nH]n1	SCOc1c[nH]nn1	3.5	3.7	<1
Sc1cn[nH]n1	Sc1c[nH]nn1	3.4	3.3	<1
SC1=NN=NC1	Sc1c[nH]nn1	-17.4	-17.9	>99
S=C1CNN=N1	Sc1c[nH]nn1	-20.8	-21.3	>99
S=C1CN=NN1	Sc1c[nH]nn1	-9.8	-10.5	>99